Calculated bond strengths (isolated molecules, 298.15 K, some bonds left out, machine-learned potential, ±0.019 eV):

COOCBr

| bond | radicals formed | bond dissociation enthalpy (eV) |
| --- | --- | --- |
| C-O | methyl radical ([CH3]) + [O]OCBr | 3.121 |
| C-O | CO[O] + [CH2]Br | 3.002 |
| O-O | methoxy radical (C[O]) + [O]CBr | 1.647 |

COOCC(=O)O

| bond | radicals formed | bond dissociation enthalpy (eV) |
| --- | --- | --- |
| C-O | COOC[C]=O + hydroxyl radical ([OH]) | 4.717 |
| C-O | methyl radical ([CH3]) + [O]OCC(=O)O | 3.056 |
| C-O | CO[O] + [CH2]C(=O)O | 2.721 |
| O-O | methoxy radical (C[O]) + [O]CC(=O)O | 1.731 |

COOCC(=O)OC

| bond | radicals formed | bond dissociation enthalpy (eV) |
| --- | --- | --- |
| C-O | COOC[C]=O + methoxy radical (C[O]) | 4.333 |
| C-H | [CH2]OC(=O)COOC + hydrogen atom ([H]) | 4.323 |
| C-O | methyl radical ([CH3]) + COC(=O)CO[O] | 3.044 |
| C-O | CO[O] + [CH2]C(=O)OC | 2.730 |
| O-O | methoxy radical (C[O]) + COC(=O)C[O] | 1.760 |